## Calculated conformers (gas phase, atoms numbered as in the SMILES, hydrogens last, ±0.4 kJ/mol)

### CC(C)CO/C=C/O

| conformer | shape | relative energy (kJ/mol) |
| --- | --- | --- |
| 1 | C1-C2-C4-O5 176°; C2-C4-O5-C6 179°; C4-O5-C6-C7 0°; C6-C7-O8-H20 0° | 0.00 |
| 2 | C1-C2-C4-O5 -62°; C2-C4-O5-C6 179°; C4-O5-C6-C7 0°; C6-C7-O8-H20 0° | 1.43 |
| 3 | C1-C2-C4-O5 62°; C2-C4-O5-C6 -180°; C4-O5-C6-C7 0°; C6-C7-O8-H20 179° | 3.10 |
| 4 | C1-C2-C4-O5 -62°; C2-C4-O5-C6 -180°; C4-O5-C6-C7 0°; C6-C7-O8-H20 179° | 4.51 |

### CC(C)CO/C=C\O

| conformer | shape | relative energy (kJ/mol) |
| --- | --- | --- |
| 1 | C1-C2-C4-O5 -178°; C2-C4-O5-C6 -68°; C4-O5-C6-C7 147°; C6-C7-O8-H20 1° | 0.00 |
| 2 | C1-C2-C4-O5 62°; C2-C4-O5-C6 -174°; C4-O5-C6-C7 -147°; C6-C7-O8-H20 0° | 0.49 |
| 3 | C1-C2-C4-O5 -61°; C2-C4-O5-C6 -175°; C4-O5-C6-C7 -143°; C6-C7-O8-H20 1° | 1.97 |

### CC(C)CO/C=C/Oc1ccccc1

| conformer | shape | relative energy (kJ/mol) |
| --- | --- | --- |
| 1 | C1-C2-C4-O5 -175°; C2-C4-O5-C6 180°; C4-O5-C6-C7 2°; C6-C7-O8-C9 132°; C7-O8-C9-C10 -16° | 0.00 |
| 2 | C1-C2-C4-O5 61°; C2-C4-O5-C6 179°; C4-O5-C6-C7 -1°; C6-C7-O8-C9 -133°; C7-O8-C9-C10 -165° | 0.00 |
| 3 | C1-C2-C4-O5 60°; C2-C4-O5-C6 -175°; C4-O5-C6-C7 -151°; C6-C7-O8-C9 -138°; C7-O8-C9-C10 19° | 6.15 |
| 4 | C1-C2-C4-O5 60°; C2-C4-O5-C6 -180°; C4-O5-C6-C7 1°; C6-C7-O8-C9 -26°; C7-O8-C9-C10 124° | 11.01 |

### CC(C)CO/C=C/c1ccccc1

| conformer | shape | relative energy (kJ/mol) |
| --- | --- | --- |
| 1 | C1-C2-C4-O5 -176°; C2-C4-O5-C6 -178°; C4-O5-C6-C7 -1°; C6-C7-C8-C9 -23° | 0.00 |
| 2 | C1-C2-C4-O5 63°; C2-C4-O5-C6 179°; C4-O5-C6-C7 2°; C6-C7-C8-C9 -157° | 1.43 |
| 3 | C1-C2-C4-O5 -60°; C2-C4-O5-C6 -82°; C4-O5-C6-C7 1°; C6-C7-C8-C9 -159° | 4.50 |
| 4 | C1-C2-C4-O5 -59°; C2-C4-O5-C6 -76°; C4-O5-C6-C7 159°; C6-C7-C8-C9 -21° | 6.62 |

### CC(C)CO/C=C\c1ccccc1

| conformer | shape | relative energy (kJ/mol) |
| --- | --- | --- |
| 1 | C1-C2-C4-O5 56°; C2-C4-O5-C6 75°; C4-O5-C6-C7 -161°; C6-C7-C8-C9 176° | 0.00 |
| 2 | C1-C2-C4-O5 58°; C2-C4-O5-C6 76°; C4-O5-C6-C7 -162°; C6-C7-C8-C9 174° | 0.02 |
| 3 | C1-C2-C4-O5 176°; C2-C4-O5-C6 -177°; C4-O5-C6-C7 -173°; C6-C7-C8-C9 176° | 0.67 |
| 4 | C1-C2-C4-O5 175°; C2-C4-O5-C6 174°; C4-O5-C6-C7 177°; C6-C7-C8-C9 -2° | 0.72 |
| 5 | C1-C2-C4-O5 63°; C2-C4-O5-C6 -178°; C4-O5-C6-C7 -176°; C6-C7-C8-C9 177° | 1.41 |

### C/C=C\OCC#N

| conformer | shape | relative energy (kJ/mol) |
| --- | --- | --- |
| 1 | C2-C3-O4-C5 156°; C3-O4-C5-C6 -70° | 0.00 |
| 2 | C2-C3-O4-C5 158°; C3-O4-C5-C6 66° | 0.13 |
| 3 | C2-C3-O4-C5 5°; C3-O4-C5-C6 -84° | 15.13 |
| 4 | C2-C3-O4-C5 16°; C3-O4-C5-C6 161° | 18.59 |